Distorted molecules, calculated positions (Å) and forces (eV/Å, ±0.009). Atoms in the order of the SMILES, hydrogens last

**C=C[C@H](CCO)O/C=C/CCO**

Energy above the relaxed shape: 0.614 eV

atom x y z Fx Fy Fz
C1 3.648 -2.108 -0.053 -0.008 0.009 -0.002
C2 2.589 -1.485 -0.563 0.005 -0.017 0.002
C3 1.445 -1.001 0.269 0.035 -0.015 0.013
C4 0.162 -1.809 0.054 -0.022 -0.005 0.004
C5 -0.442 -1.715 -1.340 0.003 -0.005 0.000
O6 -1.022 -0.444 -1.609 0.010 0.008 0.004
O7 1.264 0.384 -0.068 -0.030 0.069 0.026
C8 0.342 1.025 0.715 0.022 -0.088 0.023
C9 -0.296 2.115 0.303 -0.502 0.016 -0.180
C10 -1.446 2.688 1.064 -1.125 0.311 0.366
C11 -2.866 2.290 0.493 7.673 -3.669 -5.691
O12 -2.919 0.837 0.439 -0.954 0.621 0.788
H13 3.742 -2.272 1.013 0.000 -0.004 -0.014
H14 4.447 -2.470 -0.683 -0.006 0.002 0.006
H15 2.517 -1.315 -1.631 -0.001 0.004 0.011
H16 1.725 -1.067 1.327 -0.004 0.003 -0.010
H17 -0.595 -1.494 0.776 0.009 -0.002 -0.008
H18 0.399 -2.854 0.268 0.001 0.011 -0.001
H19 0.299 -1.962 -2.105 -0.004 -0.001 0.007
H20 -1.255 -2.433 -1.428 0.007 0.005 0.001
H21 -0.315 0.204 -1.530 -0.016 -0.012 0.003
H22 0.147 0.573 1.682 -0.012 -0.005 -0.008
H23 -0.075 2.514 -0.682 0.013 -0.001 -0.004
H24 -1.412 3.779 1.080 0.139 0.060 0.069
H25 -1.425 2.337 2.096 0.110 0.026 0.054
H26 -3.602 2.647 0.991 -4.807 2.090 3.289
H27 -2.831 2.630 -0.595 -0.600 0.037 1.324
H28 -2.322 0.452 -0.216 0.061 0.555 -0.072

**O=C(CF)C(=O)c1ccccc1**

Energy above the relaxed shape: 1.419 eV

atom x y z Fx Fy Fz
O1 1.911 1.515 -0.865 -0.031 0.013 0.019
C2 1.145 1.875 -0.009 0.057 -0.092 -0.052
C3 1.368 3.119 0.827 -0.034 0.027 -0.005
F4 2.599 3.648 0.553 -0.024 -0.021 -0.004
C5 -0.186 1.170 0.289 -0.562 0.074 0.147
O6 -1.048 1.863 0.800 0.107 -0.104 -0.063
C7 -0.398 -0.253 -0.054 4.507 0.083 -0.652
C8 -1.547 -0.880 -0.039 -8.255 8.109 3.071
C9 -1.965 -2.076 -0.264 0.314 -5.211 -1.270
C10 -0.917 -2.930 -0.602 0.048 -1.015 -0.230
C11 0.385 -2.450 -0.662 0.022 -0.040 -0.014
C12 0.650 -1.112 -0.395 1.027 0.192 -0.096
H13 0.594 3.853 0.605 0.014 -0.011 -0.002
H14 1.306 2.868 1.886 0.006 -0.008 0.017
H15 -2.500 -0.065 0.289 2.616 -2.190 -0.886
H16 -2.976 -2.451 -0.217 0.013 0.379 0.090
H17 -1.118 -3.970 -0.816 0.106 -0.095 -0.041
H18 1.197 -3.114 -0.921 -0.018 0.010 0.001
H19 1.660 -0.740 -0.457 0.085 -0.101 -0.029

**C#C[C@H]1C[C@H]1/C=C\C(=O)OC**

Energy above the relaxed shape: 1.457 eV

atom x y z Fx Fy Fz
C1 -1.636 -3.739 0.618 0.771 -3.681 -0.084
C2 -1.899 -2.583 0.639 -0.229 -0.413 0.192
C3 -2.213 -1.258 0.791 1.357 3.539 0.813
C4 -1.780 -0.462 2.026 2.146 -1.645 -1.813
C5 -1.033 -0.196 0.649 -3.226 1.160 0.601
C6 0.306 -0.690 0.475 -0.623 0.225 0.677
C7 1.300 -0.091 -0.130 2.006 1.797 -1.637
C8 1.193 1.290 -0.817 11.358 -9.197 1.625
O9 0.271 1.862 -0.924 -10.067 7.569 -1.605
O10 2.480 1.590 -1.360 -2.311 -0.258 0.444
C11 2.383 2.792 -2.100 -1.434 0.592 1.228
H12 -1.429 -4.817 0.627 -0.203 1.338 -0.100
H13 -3.103 -0.883 0.362 -0.793 0.056 -0.461
H14 -1.127 -1.001 2.739 -0.763 0.417 -0.357
H15 -2.472 0.239 2.393 -0.475 0.835 0.380
H16 -1.344 0.747 0.099 0.549 -1.509 0.890
H17 0.542 -1.589 0.969 0.061 -1.219 0.358
H18 2.270 -0.578 -0.236 -0.308 0.214 0.226
H19 1.632 2.802 -2.877 -0.235 -0.493 -0.203
H20 2.098 3.600 -1.412 0.374 0.026 -0.278
H21 3.317 2.915 -2.509 2.046 0.646 -0.896

**OCCCCC(Cl)Cl**

Energy above the relaxed shape: 3.642 eV

atom x y z Fx Fy Fz
O1 0.904 1.551 -0.845 -0.169 0.102 -1.207
C2 1.524 0.864 0.292 3.768 5.268 -3.944
C3 0.546 0.290 1.085 0.147 -1.126 6.189
C4 0.095 -1.063 0.706 0.558 -0.014 1.278
C5 -0.433 -1.081 -0.642 -13.120 -5.070 9.988
C6 -1.757 -0.008 -0.740 1.275 -5.797 -2.369
Cl7 -2.894 -0.402 0.387 -2.112 -0.480 2.683
Cl8 -2.608 -0.274 -2.350 1.120 0.707 0.426
H9 1.580 1.985 -1.414 -0.709 -0.673 0.908
H10 2.376 0.354 -0.163 -0.360 -1.215 0.646
H11 2.006 1.746 0.747 -0.012 -0.638 0.818
H12 -0.254 0.994 1.339 0.062 -0.080 -0.363
H13 1.139 0.205 2.161 -1.577 -0.030 -2.207
H14 0.976 -1.686 0.688 0.238 -0.540 0.409
H15 -0.602 -1.389 1.494 0.148 -0.376 -0.688
H16 -0.953 -2.057 -0.791 0.756 0.613 -0.549
H17 -0.001 -0.754 -1.307 8.839 5.102 -11.829
H18 -1.361 0.879 -0.553 1.149 4.246 -0.189

**[SiH3][C@@H]1C=C[C@@H](c2ccncc2)C=C1**

Energy above the relaxed shape: 0.425 eV

atom x y z Fx Fy Fz
Si1 3.148 2.413 0.468 -0.769 -0.110 -1.099
C2 1.835 1.286 1.231 -1.308 0.640 -1.731
C3 1.976 -0.101 0.703 1.221 1.008 1.222
C4 1.188 -0.648 -0.179 -1.336 -1.712 -1.393
C5 -0.063 0.004 -0.715 0.116 0.709 -0.977
C6 -1.254 -0.912 -0.625 0.625 0.290 -1.884
C7 -1.914 -1.354 -1.768 -1.780 -1.436 1.663
C8 -3.017 -2.246 -1.592 0.285 0.711 -1.348
N9 -3.471 -2.684 -0.424 0.598 0.191 0.324
C10 -2.771 -2.246 0.639 -0.620 -0.204 0.566
C11 -1.696 -1.369 0.567 0.009 -0.505 3.068
C12 -0.359 1.312 0.000 -0.383 -1.338 -1.083
C13 0.444 1.861 0.863 2.706 -0.087 1.553
H14 3.006 3.778 0.953 -0.025 0.351 0.271
H15 2.975 2.452 -1.026 0.020 -0.077 0.482
H16 4.459 1.904 0.756 0.771 -0.252 0.250
H17 2.009 1.355 2.277 -0.018 -0.156 1.104
H18 2.839 -0.637 1.039 0.376 -0.377 0.178
H19 1.379 -1.695 -0.507 -0.149 0.945 0.177
H20 0.063 0.205 -1.820 0.057 -0.044 0.990
H21 -1.696 -1.053 -2.745 0.588 0.496 -1.179
H22 -3.586 -2.574 -2.489 0.508 0.200 0.711
H23 -3.134 -2.598 1.618 0.276 0.181 -0.530
H24 -1.180 -1.071 1.529 -0.651 -0.315 -1.262
H25 -1.304 1.763 -0.177 -0.722 0.268 -0.313
H26 0.206 2.768 1.366 -0.395 0.623 0.239

**NC(=O)[C@H](F)CC(F)(F)F**

Energy above the relaxed shape: 3.723 eV

atom x y z Fx Fy Fz
N1 1.175 0.611 2.232 5.024 -2.730 -0.941
C2 0.145 0.455 1.558 -11.642 4.901 -2.334
O3 -1.067 1.202 1.772 6.266 -3.742 -0.674
C4 0.048 -0.399 0.343 -4.023 -3.417 3.315
F5 1.154 -1.141 0.318 3.136 -0.733 -1.497
C6 -0.429 0.260 -0.911 9.531 -1.539 0.298
C7 -0.534 -0.648 -2.029 -7.649 1.181 -1.262
F8 -0.982 0.078 -3.105 1.543 -0.391 0.068
F9 0.418 -1.401 -2.292 2.112 -1.672 -0.766
F10 -1.778 -1.444 -1.845 2.726 0.539 0.333
H11 1.979 0.017 1.987 -0.509 0.605 0.425
H12 1.173 1.088 3.042 -0.096 2.025 3.101
H13 -0.704 -1.315 0.688 0.799 2.710 -0.890
H14 0.527 0.990 -1.128 -1.768 -1.681 -0.169
H15 -1.054 0.958 -0.741 -5.449 3.945 0.996